Computed bonds broken and formed (isolated molecules, 298.15 K, bond dissociation enthalpies in kJ/mol, ±2 kJ/mol)

C=Cc1cc(CO)nc(C2CC2)n1 + Cl -> C=Cc1cc(CO)nc(C2(Cl)CC2)n1 + [H][H]; broken C-H in C=Cc1cc(CO)nc(C2CC2)n1 432.1, Cl-H in Cl 431.1; formed C-Cl in C=Cc1cc(CO)nc(C2(Cl)CC2)n1 351.8, H-H in [H][H] 435.4; ΔH 863.2 - 787.2 = 76.0 kJ/mol